Calculated effects of one substituent (isolated molecules, 298.15 K, from a machine-learned potential, ±0.5 kcal/mol)

Bond dissociation enthalpy

{"substituent": "isopropenyl", "molecule": "C=C(C)CC(=O)CCCO", "product": "C=C(C)C[C]=O + [CH2]CCO", "bond_dissociation_enthalpy_kcal_per_mol": 85.0}
{"substituent": "H", "molecule": "CC(=O)CCCO", "product": "C[C]=O + [CH2]CCO", "bond_dissociation_enthalpy_kcal_per_mol": 85.4}
{"substituent": "cyclobutyl", "molecule": "O=C(CCCO)CC1CCC1", "product": "O=[C]CC1CCC1 + [CH2]CCO", "bond_dissociation_enthalpy_kcal_per_mol": 85.5}
{"substituent": "acetoxy", "molecule": "CC(=O)OCC(=O)CCCO", "product": "CC(=O)OC[C]=O + [CH2]CCO", "bond_dissociation_enthalpy_kcal_per_mol": 86.0}
{"substituent": "4-methoxyphenyl", "molecule": "COc1ccc(CC(=O)CCCO)cc1", "product": "COc1ccc(C[C]=O)cc1 + [CH2]CCO", "bond_dissociation_enthalpy_kcal_per_mol": 86.5}
{"substituent": "4-(trifluoromethyl)phenyl", "molecule": "O=C(CCCO)Cc1ccc(C(F)(F)F)cc1", "product": "O=[C]Cc1ccc(C(F)(F)F)cc1 + [CH2]CCO", "bond_dissociation_enthalpy_kcal_per_mol": 86.8}
{"substituent": "4-methylphenyl", "molecule": "Cc1ccc(CC(=O)CCCO)cc1", "product": "Cc1ccc(C[C]=O)cc1 + [CH2]CCO", "bond_dissociation_enthalpy_kcal_per_mol": 87.2}
{"substituent": "methylsulfonyl", "molecule": "CS(=O)(=O)CC(=O)CCCO", "product": "CS(=O)(=O)C[C]=O + [CH2]CCO", "bond_dissociation_enthalpy_kcal_per_mol": 89.6}

{"substituent": "formyl", "molecule": "O=CCNc1cccc(CO)c1", "product": "O=C[CH]Nc1cccc(CO)c1 + [H]", "bond_dissociation_enthalpy_kcal_per_mol": 74.2}
{"substituent": "acetyl", "molecule": "CC(=O)CNc1cccc(CO)c1", "product": "CC(=O)[CH]Nc1cccc(CO)c1 + [H]", "bond_dissociation_enthalpy_kcal_per_mol": 75.8}
{"substituent": "vinyl", "molecule": "C=CCNc1cccc(CO)c1", "product": "C=C[CH]Nc1cccc(CO)c1 + [H]", "bond_dissociation_enthalpy_kcal_per_mol": 76.7}
{"substituent": "carboxy", "molecule": "O=C(O)CNc1cccc(CO)c1", "product": "O=C(O)[CH]Nc1cccc(CO)c1 + [H]", "bond_dissociation_enthalpy_kcal_per_mol": 78.5}
{"substituent": "methoxycarbonyl", "molecule": "COC(=O)CNc1cccc(CO)c1", "product": "COC(=O)[CH]Nc1cccc(CO)c1 + [H]", "bond_dissociation_enthalpy_kcal_per_mol": 79.2}
{"substituent": "ethynyl", "molecule": "C#CCNc1cccc(CO)c1", "product": "C#C[CH]Nc1cccc(CO)c1 + [H]", "bond_dissociation_enthalpy_kcal_per_mol": 79.8}
{"substituent": "phenyl", "molecule": "OCc1cccc(NCc2ccccc2)c1", "product": "OCc1cccc(N[CH]c2ccccc2)c1 + [H]", "bond_dissociation_enthalpy_kcal_per_mol": 80.3}
{"substituent": "cyano", "molecule": "N#CCNc1cccc(CO)c1", "product": "N#C[CH]Nc1cccc(CO)c1 + [H]", "bond_dissociation_enthalpy_kcal_per_mol": 81.3}
{"substituent": "nitro", "molecule": "O=[N+]([O-])CNc1cccc(CO)c1", "product": "O=[N+]([O-])[CH]Nc1cccc(CO)c1 + [H]", "bond_dissociation_enthalpy_kcal_per_mol": 83.0}
{"substituent": "carbamoyl", "molecule": "NC(=O)CNc1cccc(CO)c1", "product": "NC(=O)[CH]Nc1cccc(CO)c1 + [H]", "bond_dissociation_enthalpy_kcal_per_mol": 86.2}
{"substituent": "methylsulfonyl", "molecule": "CS(=O)(=O)CNc1cccc(CO)c1", "product": "CS(=O)(=O)[CH]Nc1cccc(CO)c1 + [H]", "bond_dissociation_enthalpy_kcal_per_mol": 87.6}
{"substituent": "methylthio", "molecule": "CSCNc1cccc(CO)c1", "product": "CS[CH]Nc1cccc(CO)c1 + [H]", "bond_dissociation_enthalpy_kcal_per_mol": 87.9}
{"substituent": "mercapto", "molecule": "OCc1cccc(NCS)c1", "product": "OCc1cccc(N[CH]S)c1 + [H]", "bond_dissociation_enthalpy_kcal_per_mol": 89.5}
{"substituent": "hydroxymethyl", "molecule": "OCCNc1cccc(CO)c1", "product": "OC[CH]Nc1cccc(CO)c1 + [H]", "bond_dissociation_enthalpy_kcal_per_mol": 89.9}
{"substituent": "trifluoromethyl", "molecule": "OCc1cccc(NCC(F)(F)F)c1", "product": "OCc1cccc(N[CH]C(F)(F)F)c1 + [H]", "bond_dissociation_enthalpy_kcal_per_mol": 90.2}
{"substituent": "cyclopropyl", "molecule": "OCc1cccc(NCC2CC2)c1", "product": "OCc1cccc(N[CH]C2CC2)c1 + [H]", "bond_dissociation_enthalpy_kcal_per_mol": 90.3}
{"substituent": "aminomethyl", "molecule": "NCCNc1cccc(CO)c1", "product": "NC[CH]Nc1cccc(CO)c1 + [H]", "bond_dissociation_enthalpy_kcal_per_mol": 90.3}
{"substituent": "amino", "molecule": "NCNc1cccc(CO)c1", "product": "N[CH]Nc1cccc(CO)c1 + [H]", "bond_dissociation_enthalpy_kcal_per_mol": 90.6}
{"substituent": "dimethylamino", "molecule": "CN(C)CNc1cccc(CO)c1", "product": "CN(C)[CH]Nc1cccc(CO)c1 + [H]", "bond_dissociation_enthalpy_kcal_per_mol": 90.6}
{"substituent": "methyl", "molecule": "CCNc1cccc(CO)c1", "product": "C[CH]Nc1cccc(CO)c1 + [H]", "bond_dissociation_enthalpy_kcal_per_mol": 90.9}
{"substituent": "ethyl", "molecule": "CCCNc1cccc(CO)c1", "product": "CC[CH]Nc1cccc(CO)c1 + [H]", "bond_dissociation_enthalpy_kcal_per_mol": 91.0}
{"substituent": "tert-butyl", "molecule": "CC(C)(C)CNc1cccc(CO)c1", "product": "CC(C)(C)[CH]Nc1cccc(CO)c1 + [H]", "bond_dissociation_enthalpy_kcal_per_mol": 91.3}
{"substituent": "benzyl", "molecule": "OCc1cccc(NCCc2ccccc2)c1", "product": "OCc1cccc(N[CH]Cc2ccccc2)c1 + [H]", "bond_dissociation_enthalpy_kcal_per_mol": 91.5}
{"substituent": "H", "molecule": "CNc1cccc(CO)c1", "product": "[CH2]Nc1cccc(CO)c1 + [H]", "bond_dissociation_enthalpy_kcal_per_mol": 91.5}
{"substituent": "isopropyl", "molecule": "CC(C)CNc1cccc(CO)c1", "product": "CC(C)[CH]Nc1cccc(CO)c1 + [H]", "bond_dissociation_enthalpy_kcal_per_mol": 91.6}
{"substituent": "methoxy", "molecule": "COCNc1cccc(CO)c1", "product": "CO[CH]Nc1cccc(CO)c1 + [H]", "bond_dissociation_enthalpy_kcal_per_mol": 93.5}
{"substituent": "hydroxy", "molecule": "OCNc1cccc(CO)c1", "product": "O[CH]Nc1cccc(CO)c1 + [H]", "bond_dissociation_enthalpy_kcal_per_mol": 94.0}
{"substituent": "acetamido", "molecule": "CC(=O)NCNc1cccc(CO)c1", "product": "CC(=O)N[CH]Nc1cccc(CO)c1 + [H]", "bond_dissociation_enthalpy_kcal_per_mol": 94.0}
{"substituent": "chloro", "molecule": "OCc1cccc(NCCl)c1", "product": "OCc1cccc(N[CH]Cl)c1 + [H]", "bond_dissociation_enthalpy_kcal_per_mol": 94.8}
{"substituent": "bromo", "molecule": "OCc1cccc(NCBr)c1", "product": "OCc1cccc(N[CH]Br)c1 + [H]", "bond_dissociation_enthalpy_kcal_per_mol": 96.4}
{"substituent": "acetoxy", "molecule": "CC(=O)OCNc1cccc(CO)c1", "product": "CC(=O)O[CH]Nc1cccc(CO)c1 + [H]", "bond_dissociation_enthalpy_kcal_per_mol": 97.6}
{"substituent": "fluoro", "molecule": "OCc1cccc(NCF)c1", "product": "OCc1cccc(N[CH]F)c1 + [H]", "bond_dissociation_enthalpy_kcal_per_mol": 98.6}

Deprotonation enthalpy

{"substituent": "acetoxy", "molecule": "CC(=O)OCC(C#N)C#N", "product": "CC(=O)OC[C-](C#N)C#N", "deprotonation_enthalpy_kcal_per_mol": 327.4}
{"substituent": "4-(trifluoromethyl)phenyl", "molecule": "N#CC(C#N)Cc1ccc(C(F)(F)F)cc1", "product": "N#C[C-](C#N)Cc1ccc(C(F)(F)F)cc1", "deprotonation_enthalpy_kcal_per_mol": 330.0}
{"substituent": "fluoromethyl", "molecule": "N#CC(C#N)CCF", "product": "N#C[C-](C#N)CCF", "deprotonation_enthalpy_kcal_per_mol": 332.4}
{"substituent": "carboxymethyl", "molecule": "N#CC(C#N)CCC(=O)O", "product": "N#C[C-](C#N)CCC(=O)O", "deprotonation_enthalpy_kcal_per_mol": 333.2}
{"substituent": "allyl", "molecule": "C=CCCC(C#N)C#N", "product": "C=CCC[C-](C#N)C#N", "deprotonation_enthalpy_kcal_per_mol": 337.9}
{"substituent": "H", "molecule": "CC(C#N)C#N", "product": "C[C-](C#N)C#N", "deprotonation_enthalpy_kcal_per_mol": 339.3}